Conformers (calculated, isolated molecules, atoms numbered as in the SMILES, hydrogens last, ±0.4 kJ/mol)

CC(C)(C)[C@H](N)/C=C/[C@@H]1[C@H](C(=O)O)CN[C@]2(CO)CC[C@H](F)S[C@H]12:

conformer	shape	ΔE (kJ/mol)
1	C1-C2-C5-N6 69°; C2-C5-N6-H35 -60°; C2-C5-C7-C8 -98°; C7-C8-C9-C10 -111°; C9-C10-C11-O12 -124°; hydrogen bond O18-H···N15 2.09 Å	0.0
2	C1-C2-C5-N6 -54°; C2-C5-N6-H35 -63°; C2-C5-C7-C8 133°; C7-C8-C9-C10 -127°; C9-C10-C11-O12 58°; hydrogen bond O18-H···N15 2.08 Å	4.7
3	C1-C2-C5-N6 57°; C2-C5-N6-H35 39°; C2-C5-C7-C8 -132°; C7-C8-C9-C10 -142°; C9-C10-C11-O12 -110°; hydrogen bond O18-H···N15 2.16 Å	28.3
4	C1-C2-C5-N6 -178°; C2-C5-N6-H35 -64°; C2-C5-C7-C8 -114°; C7-C8-C9-C10 -93°; C9-C10-C11-O12 -123°	30.2
5	C1-C2-C5-N6 -53°; C2-C5-N6-H35 -62°; C2-C5-C7-C8 134°; C7-C8-C9-C10 -117°; C9-C10-C11-O12 -122°	33.0

CC(C)(C)[C@H](N)/C=C/[C@@H]1[C@@H](C(=O)O)CN[C@@]2(CO)CC[C@H](F)S[C@H]12:

conformer	shape	ΔE (kJ/mol)
1	C1-C2-C5-N6 -175°; C2-C5-N6-H35 69°; C2-C5-C7-C8 -113°; C7-C8-C9-C10 -115°; C9-C10-C11-O12 27°; hydrogen bond O18-H···N15 2.21 Å	0.0
2	C1-C2-C5-N6 -174°; C2-C5-N6-H35 -65°; C2-C5-C7-C8 -112°; C7-C8-C9-C10 -140°; C9-C10-C11-O12 9°; C8 on C9 axial; C11 on C10 axial; C17 on C16 axial; C19 on C16 equatorial; S23 on C24 equatorial; N15 on C16 equatorial; C17 on C16 axial; F22 on C21 equatorial; C9 on C24 equatorial	6.6
3	C1-C2-C5-N6 58°; C2-C5-N6-H35 -71°; C2-C5-C7-C8 -121°; C7-C8-C9-C10 -115°; C9-C10-C11-O12 28°; hydrogen bond N15-H···O18 2.27 Å	8.6
4	C1-C2-C5-N6 -57°; C2-C5-N6-H35 70°; C2-C5-C7-C8 1°; C7-C8-C9-C10 -9°; C9-C10-C11-O12 170°; C8 on C9 axial; C11 on C10 axial; C17 on C16 axial; C19 on C16 equatorial; S23 on C24 equatorial; N15 on C16 equatorial; C17 on C16 axial; F22 on C21 equatorial; C9 on C24 equatorial	15.2
5	C1-C2-C5-N6 -62°; C2-C5-N6-H35 174°; C2-C5-C7-C8 -120°; C7-C8-C9-C10 -5°; C9-C10-C11-O12 36°; hydrogen bond O18-H···N15 2.24 Å	20.0

CN(C)[C@H]1c2ccccc2C[C@H]1C(=O)Br:

conformer	shape	ΔE (kJ/mol)
1	C1-N2-C4-C5 85°; C11-C12-C13-O14 12°	0.0
2	C1-N2-C4-C5 -59°; C11-C12-C13-O14 24°	7.9
3	C1-N2-C4-C5 -37°; C11-C12-C13-O14 -160°	12.7
4	C1-N2-C4-C5 -57°; C11-C12-C13-O14 -161°	17.2

CN(C)[C@H]1c2ccccc2C[C@@H]1C(=O)Br:

conformer	shape	ΔE (kJ/mol)
1	C1-N2-C4-C5 171°; C11-C12-C13-O14 -14°	0.0
2	C1-N2-C4-C5 -61°; C11-C12-C13-O14 -92°	1.2
3	C1-N2-C4-C5 168°; C11-C12-C13-O14 114°	1.4
4	C1-N2-C4-C5 173°; C11-C12-C13-O14 128°	3.3
5	C1-N2-C4-C5 75°; C11-C12-C13-O14 -12°	7.6